Bonds broken and formed, computed (gas phase, 298.15 K, bond dissociation enthalpies in kcal/mol, from a machine-learned potential, ±0.5 kcal/mol):

CCCNC(=O)NCC(=O)O + ammonia, N → NC(=O)O + CCCNC(=O)NC: ΔH -4.2 kcal/mol
  broken: C-C in CCCNC(=O)NCC(=O)O 86.2, N-H in ammonia, N 107.2
  formed: C-N in NC(=O)O 104.0, C-H in CCCNC(=O)NC 93.6